Torsional profiles, calculated (gas phase, the rest relaxed at each angle, atoms numbered as in the SMILES, hydrogens last, ±0.1 kcal/mol):

**C[C@@H]1C(=O)N[C@@H]1c1ccncc1**

N5-C6-C7-C8 angle (degrees)	torsional energy (kcal/mol)
0	0.2
30	2.2
60	5.7
90	6.0
120	2.6
150	0.3
180	0.2
210	2.6
240	5.9
270	6.1
300	2.9
330	0.3

**FC[C@@H]1C=C(c2ccncc2)C1**

F1-C2-C3-C4 angle (degrees)	torsional energy (kcal/mol)
0	4.4
30	1.6
60	0.7
90	3.6
120	4.4
150	1.0
180	0.2
210	2.7
240	3.8
270	0.9
300	0.3
330	3.2

**CC(=O)/C=C(/O)Br**

C1-C2-C4-C5 angle (degrees)	torsional energy (kcal/mol)
0	1.3
30	1.9
60	3.9
90	5.0
120	3.3
150	0.8
180	0.0
210	0.8
240	3.3
270	5.0
300	3.9
330	1.9

**O=C1NC[C@@H]1c1ccncc1**

C4-C5-C6-C7 angle (degrees)	torsional energy (kcal/mol)
0	0.9
30	0.2
60	0.1
90	0.2
120	0.2
150	0.4
180	1.0
210	0.1
240	0.1
270	0.2
300	0.2
330	0.5

**CC(=O)/C=C/C(F)(F)F**

C4-C5-C6-F7 angle (degrees)	torsional energy (kcal/mol)
0	0.0
30	0.8
60	1.8
90	0.8
120	0.0
150	0.7
180	1.8
210	0.7
240	0.0
270	0.8
300	1.8
330	0.8

**C/C(O)=C/[Si](C)(C)C**

C2-C4-Si5-C6 angle (degrees)	torsional energy (kcal/mol)
0	1.0
30	0.7
60	0.0
90	0.6
120	1.0
150	0.7
180	0.0
210	0.7
240	1.0
270	0.6
300	0.0
330	0.7